## Conformers, computed (isolated molecules, atoms numbered as in the SMILES, hydrogens last, ±0.1 kcal/mol)

### C=C[C@H](S/C=C\[S@@](C)=O)S(C)(=O)=O

conformer: shape | relative energy (kcal/mol)
- 1: C1-C2-C3-S4 2°; C2-C3-S4-C5 167°; C3-S4-C5-C6 171°; C5-C6-S7-C8 117°; C2-C3-S10-C11 69° | 0.00
- 2: C1-C2-C3-S4 -124°; C2-C3-S4-C5 -179°; C3-S4-C5-C6 142°; C5-C6-S7-C8 167°; C2-C3-S10-C11 72° | 0.67
- 3: C1-C2-C3-S4 -118°; C2-C3-S4-C5 -51°; C3-S4-C5-C6 157°; C5-C6-S7-C8 107°; C2-C3-S10-C11 -59° | 0.80
- 4: C1-C2-C3-S4 -142°; C2-C3-S4-C5 167°; C3-S4-C5-C6 180°; C5-C6-S7-C8 107°; C2-C3-S10-C11 61° | 1.02
- 5: C1-C2-C3-S4 -118°; C2-C3-S4-C5 -65°; C3-S4-C5-C6 -147°; C5-C6-S7-C8 87°; C2-C3-S10-C11 -67° | 1.17

### C=C[C@H](S/C=C/[S@@](C)=O)c1ccc(Cl)cc1

- 1: C1-C2-C3-S4 -112°; C2-C3-S4-C5 61°; C3-S4-C5-C6 168°; C5-C6-S7-C8 -115°; C2-C3-C10-C11 -119° | 0.00
- 2: C1-C2-C3-S4 -6°; C2-C3-S4-C5 -71°; C3-S4-C5-C6 -144°; C5-C6-S7-C8 -116°; C2-C3-C10-C11 -148° | 0.60
- 3: C1-C2-C3-S4 -120°; C2-C3-S4-C5 -71°; C3-S4-C5-C6 167°; C5-C6-S7-C8 -112°; C2-C3-C10-C11 15° | 1.21
- 4: C1-C2-C3-S4 -121°; C2-C3-S4-C5 -77°; C3-S4-C5-C6 -134°; C5-C6-S7-C8 -115°; C2-C3-C10-C11 21° | 1.45

### C=C[C@H](S/C=C\[S@@](C)=O)c1ccc(Cl)cc1

- 1: C1-C2-C3-S4 -113°; C2-C3-S4-C5 60°; C3-S4-C5-C6 160°; C5-C6-S7-C8 98°; C2-C3-C10-C11 61° | 0.00
- 2: C1-C2-C3-S4 -113°; C2-C3-S4-C5 60°; C3-S4-C5-C6 156°; C5-C6-S7-C8 102°; C2-C3-C10-C11 57° | 0.02
- 3: C1-C2-C3-S4 0°; C2-C3-S4-C5 -73°; C3-S4-C5-C6 155°; C5-C6-S7-C8 102°; C2-C3-C10-C11 -156° | 0.58
- 4: C1-C2-C3-S4 -109°; C2-C3-S4-C5 -172°; C3-S4-C5-C6 174°; C5-C6-S7-C8 98°; C2-C3-C10-C11 -111° | 0.64
- 5: C1-C2-C3-S4 -12°; C2-C3-S4-C5 -66°; C3-S4-C5-C6 -133°; C5-C6-S7-C8 86°; C2-C3-C10-C11 39° | 1.05

### C=C[C@H](S/C=C/S)B(O)O

- 1: C1-C2-C3-S4 -109°; C2-C3-S4-C5 71°; C3-S4-C5-C6 -137°; C5-C6-S7-H17 -151°; C2-C3-B8-O9 162° | 0.00
- 2: C1-C2-C3-S4 -127°; C2-C3-S4-C5 71°; C3-S4-C5-C6 -137°; C5-C6-S7-H17 -150°; C2-C3-B8-O9 -26° | 0.44
- 3: C1-C2-C3-S4 -110°; C2-C3-S4-C5 -69°; C3-S4-C5-C6 -131°; C5-C6-S7-H17 -153°; C2-C3-B8-O9 -18° | 1.08